**Computed reaction energies (isolated molecules, 298.15 K, ±0.04 eV)**

| reaction | heat of reaction (eV) | Gibbs energy of reaction (eV) | log10 K |
| --- | --- | --- | --- |
| COCNS(=O)(=O)c1cccc(OC(C)=O)c1 + ClCl -> COCNS(=O)(=O)c1cccc(OC(C)=O)c1Cl + Cl | -1.120 | -1.072 | 18.1 |
| COCNS(=O)(=O)c1cccc(OC(C)=O)c1 + ClCl -> COCNS(=O)(=O)c1cc(OC(C)=O)ccc1Cl + Cl | -1.128 | -1.089 | 18.4 |
| COCNS(=O)(=O)c1cccc(S(C)(=O)=O)c1 + O[N+](=O)[O-] -> COCNS(=O)(=O)c1cc([N+](=O)[O-])cc(S(C)(=O)=O)c1 + O | -1.160 | -1.091 | 18.4 |
| COCNS(=O)(=O)c1cccc(S(C)(=O)=O)c1 + ClCl -> COC(Cl)NS(=O)(=O)c1cccc(S(C)(=O)=O)c1 + Cl | -1.302 | -1.260 | 21.3 |
| COCNS(=O)(=O)c1cccc(S)c1 + ClCl -> COCNS(=O)(=O)c1cccc(S)c1Cl + Cl | -1.141 | -1.101 | 18.6 |
| COCNS(=O)(=O)c1cccc(S)c1 + ClCl -> O=S(=O)(NCOCCl)c1cccc(S)c1 + Cl | -1.383 | -1.328 | 22.4 |
| COCNS(=O)(=O)c1ccccc1 + ClCl -> O=S(=O)(NCOCCl)c1ccccc1 + Cl | -1.356 | -1.318 | 22.3 |
| COCNS(=O)(=O)c1ccccc1 + ClCl -> COC(Cl)NS(=O)(=O)c1ccccc1 + Cl | -1.339 | -1.310 | 22.1 |
| COc1cccc(S(=O)(=O)NCBr)c1 + ClCl -> O=S(=O)(NCBr)c1cccc(OCCl)c1 + Cl | -1.250 | -1.218 | 20.6 |
| COc1cccc(S(=O)(=O)NCBr)c1 + ClCl -> COc1cccc(S(=O)(=O)NC(Cl)Br)c1 + Cl | -1.039 | -1.004 | 17.0 |
| COc1cccc(S(=O)(=O)NCC(C)(C)C)c1 + ClCl -> COc1cccc(S(=O)(=O)NCC(C)(C)CCl)c1 + Cl | -1.264 | -1.225 | 20.7 |
| COc1cccc(S(=O)(=O)NCC(C)(C)C)c1 + O[N+](=O)[O-] -> COc1ccc([N+](=O)[O-])c(S(=O)(=O)NCC(C)(C)C)c1 + O | -1.115 | -1.036 | 17.5 |
| COc1cccc(S(=O)(=O)NCC(C)=O)c1 + NO -> COc1cccc(S(=O)(=O)NCC(C)=NO)c1 + O | -0.406 | -0.342 | 5.8 |
| COc1cccc(S(=O)(=O)NCC(C)=O)c1 + ClCl -> COc1cc(Cl)cc(S(=O)(=O)NCC(C)=O)c1 + Cl | -1.205 | -1.180 | 19.9 |
| COc1cccc(S(=O)(=O)NCC(C)C)c1 + ClCl -> CC(C)CNS(=O)(=O)c1cccc(OCCl)c1 + Cl | -1.285 | -1.245 | 21.0 |
| COc1cccc(S(=O)(=O)NCC(C)C)c1 + ClCl -> COc1cccc(S(=O)(=O)NCC(C)CCl)c1 + Cl | -1.285 | -1.238 | 20.9 |
| COc1cccc(S(=O)(=O)NCC(N)=O)c1 + ClCl -> COc1ccc(Cl)c(S(=O)(=O)NCC(N)=O)c1 + Cl | -1.091 | -1.068 | 18.1 |
| COc1cccc(S(=O)(=O)NCC(N)=O)c1 + O -> COc1cccc(S(=O)(=O)NCC(=O)O)c1 + N | 0.101 | 0.106 | -1.8 |
| COc1cccc(S(=O)(=O)NCC=O)c1 + ClCl -> COc1cccc(S(=O)(=O)NC(Cl)C=O)c1 + Cl | -1.203 | -1.164 | 19.7 |
| COc1cccc(S(=O)(=O)NCC=O)c1 + C#N -> COc1cccc(S(=O)(=O)NCC(O)C#N)c1 | -0.618 | -0.100 | 1.7 |
| COc1cccc(S(=O)(=O)NCCl)c1 + ClCl -> COc1cc(Cl)cc(S(=O)(=O)NCCl)c1 + Cl | -1.231 | -1.202 | 20.3 |
| COc1cccc(S(=O)(=O)NCCl)c1 + ClCl -> COc1cc(S(=O)(=O)NCCl)ccc1Cl + Cl | -1.197 | -1.166 | 19.7 |
| COc1cccc(S(=O)(=O)NCN(C)C)c1 + ClCl -> COc1cccc(S(=O)(=O)NC(Cl)N(C)C)c1 + Cl | -1.449 | -1.411 | 23.8 |
| COc1cccc(S(=O)(=O)NCN(C)C)c1 + ClCl -> COc1cc(S(=O)(=O)NCN(C)C)ccc1Cl + Cl | -1.184 | -1.156 | 19.5 |